Geometry, computed (isolated molecules, Å, at the energy minimum)

21
C7H10O3Si
C -0.1693 1.4688 -0.8288
C -1.0004 0.2478 -1.1848
H 1.1926 3.1503 -0.2340
O 1.4091 2.6288 0.5535
H -1.2330 0.3187 -2.2465
C -0.6059 -2.0462 0.0093
O 0.8356 -1.2819 -1.5104
H 0.3225 1.5214 3.1822
H -1.9397 0.3045 -0.6316
Si -0.5330 1.4993 1.9862
C 0.4678 -2.9871 -0.1188
C -0.3349 -1.0365 -0.8549
H -1.4116 0.3113 2.0230
H 1.2236 0.5703 0.4890
C 0.6016 1.4713 0.4596
H 0.5938 -3.9155 0.4082
H -1.4610 -2.1101 0.6587
C 1.3068 -2.4718 -1.0476
H -1.3590 2.7170 1.9094
O -0.1390 2.4463 -1.5476
H 2.2334 -2.8067 -1.4744

Structure: O=C(Cc1ccco1)[C@@H](O)[SiH3]

25
C11H10O4
C 1.7780 -0.2181 -0.1200
C 1.6219 -0.6601 -1.3923
H -0.4161 -1.1322 1.1597
C -1.5706 0.3574 0.2536
O -1.6095 -0.2467 2.5781
C -2.6640 0.7975 -1.6409
O 0.4949 1.2788 2.8015
C -1.9799 -0.2209 -0.9026
H -3.1356 0.7086 -2.6030
H -1.8129 -1.2445 -1.1878
H 3.2029 -3.0373 0.2481
C 1.3760 1.0189 0.5952
O -1.9440 1.6686 0.2846
H 2.2354 1.5257 1.0321
H 1.1310 -0.1271 -2.1872
H 2.2903 -2.6184 -2.2918
H -1.2022 0.3403 3.2312
C 2.6839 -2.2090 -0.1965
H -2.9899 2.9109 -0.9947
C -2.6115 1.9132 -0.8736
C 0.3839 0.7673 1.7123
H 0.9050 1.6937 -0.1215
C 2.2177 -1.9621 -1.4433
O 2.4259 -1.1573 0.6279
C -0.8106 -0.1471 1.4311

Structure: O=C(Cc1ccco1)[C@@H](O)c1ccco1

21
C8H9FO2S
O -2.3488 0.5627 1.3611
C -0.0103 0.7756 1.5835
H -1.3226 1.8849 2.4041
F 1.3357 -1.2070 1.7045
H -2.1369 -1.3151 -0.2522
C 0.2351 0.6388 -3.3485
S -1.1719 0.5542 -2.3774
H 0.0876 -0.6705 3.1961
H 2.2225 -0.1943 -3.2894
O -0.3550 1.8710 2.3850
H 0.6420 1.0870 0.7632
C -1.2690 0.1482 0.9967
H -0.5627 -1.7763 0.4239
C 0.8810 -0.7593 -1.6185
C -1.1336 -0.9617 -0.0215
C 1.2514 -0.1089 -2.8277
C 0.7516 -0.2047 2.4682
C -0.4093 -0.4984 -1.2493
H 1.5405 0.3359 2.9848
H 1.5376 -1.3878 -1.0355
H 0.2350 1.2258 -4.2509

Structure: O=C(Cc1cccs1)[C@@H](O)CF

29
C13H12O3S
H -2.2616 1.0542 1.4159
C -1.5188 -0.0402 -1.7026
C 0.6567 -2.3915 1.1500
C 1.6482 0.9255 1.0389
H 4.6257 1.2501 -0.4846
H -2.0549 0.9596 -3.5144
C 3.7416 0.9421 0.0469
H -3.3027 2.8838 0.0995
C -2.2238 1.0540 0.3354
C -2.7395 2.0484 -1.7993
C -2.8034 2.0708 -0.4084
O 0.6277 -3.5824 1.3510
C -2.0987 0.9937 -2.4351
H -1.0590 -0.8748 -2.2097
H 0.6010 -1.2405 -0.7000
H 2.4545 2.6687 -0.0644
H -0.6365 -3.6227 -0.2588
C 2.0790 -0.3306 1.3664
C 2.6044 1.6589 0.2837
C 1.3305 -1.4104 2.0836
C -0.0767 -1.8222 -0.0706
H 1.9695 -1.9817 2.7546
S 3.6557 -0.6206 0.7411
O -0.6307 -2.8353 -0.8210
H 0.6735 1.3014 1.3137
O -1.0323 -0.9523 0.5035
H -3.1889 2.8413 -2.3790
C -1.5785 0.0048 -0.3142
H 0.5381 -0.9520 2.6779

Structure: O=C(Cc1cccs1)[C@@H](O)Oc1ccccc1